## Enthalpies of homolysis (calculated, isolated molecules, 298.15 K, machine-learned potential, ±0.6 kcal/mol)

### COc1ccc(C(N)(O)CC2CCC2)cc1

| bond | radicals formed | enthalpy of homolysis (kcal/mol) |
| --- | --- | --- |
| C-H | COc1c[c]c(C(N)(O)CC2CCC2)cc1 + hydrogen atom ([H]) | 112.9 |
| C-H | COc1[c]cc(C(N)(O)CC2CCC2)cc1 + hydrogen atom ([H]) | 112.8 |
| O-H | COc1ccc(C(N)([O])CC2CCC2)cc1 + hydrogen atom ([H]) | 105.0 |
| N-H | COc1ccc(C([NH])(O)CC2CCC2)cc1 + hydrogen atom ([H]) | 102.4 |
| C-O | methoxy radical (C[O]) + NC(O)(CC1CCC1)c1cc[c]cc1 | 102.0 |
| C-C | COc1cc[c]cc1 + N[C](O)CC1CCC1 | 100.4 |
| C-H | COc1ccc(C(N)(O)CC2[CH]CC2)cc1 + hydrogen atom ([H]) | 100.2 |
| C-H | COc1ccc(C(N)(O)CC2C[CH]C2)cc1 + hydrogen atom ([H]) | 99.9 |
| C-H | COc1ccc(C(N)(O)[CH]C2CCC2)cc1 + hydrogen atom ([H]) | 98.3 |
| C-H | [CH2]Oc1ccc(C(N)(O)CC2CCC2)cc1 + hydrogen atom ([H]) | 97.5 |
| C-H | COc1ccc(C(N)(O)C[C]2CCC2)cc1 + hydrogen atom ([H]) | 97.5 |
| C-C | [CH2]C(N)(O)c1ccc(OC)cc1 + [CH]1CCC1 | 91.9 |
| C-O | COc1ccc([C](N)CC2CCC2)cc1 + hydroxyl radical ([OH]) | 85.0 |
| C-N | COc1ccc([C](O)CC2CCC2)cc1 + amino radical ([NH2]) | 78.3 |
| C-C | COc1ccc([C](N)O)cc1 + [CH2]C1CCC1 | 75.4 |
| C-O | methyl radical ([CH3]) + NC(O)(CC1CCC1)c1ccc([O])cc1 | 64.7 |

### CCCNc1cccc(C(C)(C)C)c1

| bond | radicals formed | enthalpy of homolysis (kcal/mol) |
| --- | --- | --- |
| C-H | CCCNc1[c]ccc(C(C)(C)C)c1 + hydrogen atom ([H]) | 112.9 |
| C-H | CCCNc1cc[c]c(C(C)(C)C)c1 + hydrogen atom ([H]) | 112.3 |
| C-H | CCCNc1c[c]cc(C(C)(C)C)c1 + hydrogen atom ([H]) | 112.0 |
| C-H | CCCNc1[c]c(C(C)(C)C)ccc1 + hydrogen atom ([H]) | 110.9 |
| C-H | [CH2]C(C)(C)c1cccc(NCCC)c1 + hydrogen atom ([H]) | 101.9 |
| C-H | [CH2]CCNc1cccc(C(C)(C)C)c1 + hydrogen atom ([H]) | 101.0 |
| C-N | CCC[NH] + CC(C)(C)c1c[c]ccc1 | 100.0 |
| C-H | C[CH]CNc1cccc(C(C)(C)C)c1 + hydrogen atom ([H]) | 99.3 |
| C-C | CCCNc1c[c]ccc1 + tert-butyl radical (C[C](C)C) | 97.9 |
| C-H | CC[CH]Nc1cccc(C(C)(C)C)c1 + hydrogen atom ([H]) | 91.0 |
| C-C | methyl radical ([CH3]) + [CH2]CNc1cccc(C(C)(C)C)c1 | 89.9 |
| N-H | CCC[N]c1cccc(C(C)(C)C)c1 + hydrogen atom ([H]) | 87.6 |
| C-C | ethyl radical ([CH2]C) + [CH2]Nc1cccc(C(C)(C)C)c1 | 80.1 |
| C-C | CCCNc1cccc([C](C)C)c1 + methyl radical ([CH3]) | 76.5 |
| C-N | [CH2]CC + CC(C)(C)c1cccc([NH])c1 | 72.7 |

### NCc1cccc(C(=O)Cc2ccccc2)c1

| bond | radicals formed | enthalpy of homolysis (kcal/mol) |
| --- | --- | --- |
| C-H | NCc1cccc(C(=O)Cc2[c]cccc2)c1 + hydrogen atom ([H]) | 112.9 |
| C-H | NCc1cccc(C(=O)Cc2cc[c]cc2)c1 + hydrogen atom ([H]) | 112.9 |
| C-H | NCc1[c]ccc(C(=O)Cc2ccccc2)c1 + hydrogen atom ([H]) | 112.6 |
| C-H | NCc1c[c]cc(C(=O)Cc2ccccc2)c1 + hydrogen atom ([H]) | 112.5 |
| C-H | NCc1cccc(C(=O)Cc2c[c]ccc2)c1 + hydrogen atom ([H]) | 112.4 |
| C-H | NCc1cc[c]c(C(=O)Cc2ccccc2)c1 + hydrogen atom ([H]) | 112.3 |
| C-H | NCc1[c]c(C(=O)Cc2ccccc2)ccc1 + hydrogen atom ([H]) | 111.7 |
| N-H | [NH]Cc1cccc(C(=O)Cc2ccccc2)c1 + hydrogen atom ([H]) | 100.2 |
| C-C | NCc1c[c]ccc1 + O=[C]Cc1ccccc1 | 99.2 |
| C-C | [CH2]C(=O)c1cccc(CN)c1 + phenyl radical ([c]1ccccc1) | 97.6 |
| C-C | [CH2]N + O=C(Cc1ccccc1)c1c[c]ccc1 | 96.1 |
| C-H | NCc1cccc(C(=O)[CH]c2ccccc2)c1 + hydrogen atom ([H]) | 85.1 |
| C-H | N[CH]c1cccc(C(=O)Cc2ccccc2)c1 + hydrogen atom ([H]) | 80.3 |
| C-N | amino radical ([NH2]) + [CH2]c1cccc(C(=O)Cc2ccccc2)c1 | 74.1 |
| C-C | NCc1cccc([C]=O)c1 + benzyl radical ([CH2]c1ccccc1) | 72.3 |

### NC=CC1CC1c1ccncc1

| bond | radicals formed | enthalpy of homolysis (kcal/mol) |
| --- | --- | --- |
| C-C | NC=CC1[CH]C1 + [c]1ccncc1 | 114.6 |
| C-H | NC=CC1CC1c1[c]cncc1 + hydrogen atom ([H]) | 113.2 |
| C-C | [CH]=CN + [CH]1CC1c1ccncc1 | 112.6 |
| C-H | NC=[C]C1CC1c1ccncc1 + hydrogen atom ([H]) | 110.2 |
| C-H | NC=CC1[CH]C1c1ccncc1 + hydrogen atom ([H]) | 109.2 |
| C-H | NC=CC1CC1c1c[c]ncc1 + hydrogen atom ([H]) | 108.2 |
| C-H | N[C]=CC1CC1c1ccncc1 + hydrogen atom ([H]) | 108.0 |
| C-N | amino radical ([NH2]) + [CH]=CC1CC1c1ccncc1 | 104.2 |
| C-H | NC=CC1C[C]1c1ccncc1 + hydrogen atom ([H]) | 99.5 |
| C-H | NC=C[C]1CC1c1ccncc1 + hydrogen atom ([H]) | 92.8 |
| N-H | [NH]C=CC1CC1c1ccncc1 + hydrogen atom ([H]) | 87.1 |

### COC(=O)c1cccc(NC(=O)CS)c1

| bond | radicals formed | enthalpy of homolysis (kcal/mol) |
| --- | --- | --- |
| C-H | COC(=O)c1[c]c(NC(=O)CS)ccc1 + hydrogen atom ([H]) | 114.5 |
| C-H | COC(=O)c1[c]ccc(NC(=O)CS)c1 + hydrogen atom ([H]) | 114.4 |
| C-H | COC(=O)c1cc[c]c(NC(=O)CS)c1 + hydrogen atom ([H]) | 113.5 |
| C-H | COC(=O)c1c[c]cc(NC(=O)CS)c1 + hydrogen atom ([H]) | 112.9 |
| C-N | COC(=O)c1c[c]ccc1 + [NH]C(=O)CS | 112.5 |
| C-C | CO[C]=O + O=C(CS)Nc1c[c]ccc1 | 108.0 |
| C-O | methoxy radical (C[O]) + O=[C]c1cccc(NC(=O)CS)c1 | 100.9 |
| C-H | [CH2]OC(=O)c1cccc(NC(=O)CS)c1 + hydrogen atom ([H]) | 99.2 |
| N-H | COC(=O)c1cccc([N]C(=O)CS)c1 + hydrogen atom ([H]) | 98.6 |
| C-H | COC(=O)c1cccc(NC(=O)[CH]S)c1 + hydrogen atom ([H]) | 90.4 |
| C-O | methyl radical ([CH3]) + [O]C(=O)c1cccc(NC(=O)CS)c1 | 87.9 |
| S-H | COC(=O)c1cccc(NC(=O)C[S])c1 + hydrogen atom ([H]) | 87.0 |
| C-N | COC(=O)c1cccc([NH])c1 + O=[C]CS | 85.9 |
| C-C | COC(=O)c1cccc(N[C]=O)c1 + [CH2]S | 82.0 |
| C-S | [CH2]C(=O)Nc1cccc(C(=O)OC)c1 + sulfanyl radical ([SH]) | 71.7 |

### CC(N)(C#N)C(=O)O

| bond | radicals formed | enthalpy of homolysis (kcal/mol) |
| --- | --- | --- |
| O-H | CC(N)(C#N)C([O])=O + hydrogen atom ([H]) | 110.5 |
| C-O | CC(N)([C]=O)C#N + hydroxyl radical ([OH]) | 108.6 |
| C-H | [CH2]C(N)(C#N)C(=O)O + hydrogen atom ([H]) | 104.1 |
| N-H | CC([NH])(C#N)C(=O)O + hydrogen atom ([H]) | 103.3 |
| C-C | C[C](N)C(=O)O + [C]#N | 93.4 |
| C-N | C[C](C#N)C(=O)O + amino radical ([NH2]) | 72.5 |
| C-C | C[C](N)C#N + O=[C]O | 71.0 |
| C-C | methyl radical ([CH3]) + N#C[C](N)C(=O)O | 64.5 |

### COC(=O)CN=CCC(C)=O

| bond | radicals formed | enthalpy of homolysis (kcal/mol) |
| --- | --- | --- |
| C-O | methoxy radical (C[O]) + CC(=O)CC=NC[C]=O | 100.4 |
| C-H | [CH2]OC(=O)CN=CCC(C)=O + hydrogen atom ([H]) | 99.8 |
| C-H | COC(=O)CN=[C]CC(C)=O + hydrogen atom ([H]) | 97.9 |
| C-H | [CH2]C(=O)CC=NCC(=O)OC + hydrogen atom ([H]) | 95.8 |
| C-O | methyl radical ([CH3]) + CC(=O)CC=NCC([O])=O | 88.6 |
| C-H | COC(=O)CN=C[CH]C(C)=O + hydrogen atom ([H]) | 86.3 |
| C-C | COC(=O)CN=CC[C]=O + methyl radical ([CH3]) | 85.7 |
| C-C | [CH]=NCC(=O)OC + [CH2]C(C)=O | 85.7 |
| C-H | COC(=O)[CH]N=CCC(C)=O + hydrogen atom ([H]) | 85.1 |
| C-C | CO[C]=O + [CH2]N=CCC(C)=O | 80.3 |
| C-C | [CH2]C=NCC(=O)OC + acetyl radical (C[C]=O) | 73.1 |
| C-N | [CH2]C(=O)OC + CC(=O)CC=[N] | 70.3 |

### COC(=O)c1ccc2c(CO)c[nH]c2c1

| bond | radicals formed | enthalpy of homolysis (kcal/mol) |
| --- | --- | --- |
| C-H | COC(=O)c1ccc2c(CO)[c][nH]c2c1 + hydrogen atom ([H]) | 119.2 |
| C-H | COC(=O)c1[c]c2[nH]cc(CO)c2cc1 + hydrogen atom ([H]) | 114.7 |
| C-H | COC(=O)c1c[c]c2c(CO)c[nH]c2c1 + hydrogen atom ([H]) | 114.0 |
| C-H | COC(=O)c1[c]cc2c(CO)c[nH]c2c1 + hydrogen atom ([H]) | 113.9 |
| C-C | CO[C]=O + OCc1c[nH]c2c[c]ccc12 | 109.0 |
| C-C | COC(=O)c1ccc2[c]c[nH]c2c1 + [CH2]O | 107.1 |
| O-H | COC(=O)c1ccc2c(C[O])c[nH]c2c1 + hydrogen atom ([H]) | 105.8 |
| C-O | methoxy radical (C[O]) + O=[C]c1ccc2c(CO)c[nH]c2c1 | 100.2 |
| C-H | [CH2]OC(=O)c1ccc2c(CO)c[nH]c2c1 + hydrogen atom ([H]) | 99.0 |
| N-H | COC(=O)c1ccc2c(c1)[N]C=C2CO + hydrogen atom ([H]) | 92.9 |
| C-O | methyl radical ([CH3]) + [O]C(=O)c1ccc2c(CO)c[nH]c2c1 | 86.9 |
| C-H | COC(=O)c1ccc2c([CH]O)c[nH]c2c1 + hydrogen atom ([H]) | 85.1 |
| C-O | [CH2]c1c[nH]c2cc(C(=O)OC)ccc12 + hydroxyl radical ([OH]) | 81.7 |